**Calculated reaction thermochemistry (isolated molecules, 298.15 K, ±0.04 eV)**

reaction: type | ΔH (eV)
CC(=O)OC1CCCC(OC(C)=O)N1 + ClCl ⇌ CC(=O)OC1CCC(Cl)C(OC(C)=O)N1 + Cl: chlorination of a saturated carbon | -1.334
CC(=O)OC1CCCC(OC(C)=O)N1 + ClCl ⇌ CC(=O)OC1CC(Cl)CC(OC(C)=O)N1 + Cl: chlorination of a saturated carbon | -1.321